Geometry, calculated (gas phase, Å, at the energy minimum)

33
C11H20OSi
H -3.5602 -0.3793 -0.8594
C 2.0491 -2.0755 0.8586
C 0.9270 -2.6778 0.0660
H -3.2826 0.1278 -2.5243
H -0.5122 2.6340 -0.5493
H 0.8926 -1.3504 2.5195
C 1.3396 2.3137 1.9513
H 1.3682 0.4390 0.1192
C -0.5191 -0.6322 0.2875
H -0.3733 0.7448 -3.4867
C -0.2320 -2.0442 -0.1345
H 1.0654 2.9701 2.7713
H -1.0212 -2.5662 -0.6654
H 2.5113 -2.8439 1.4808
H 2.8357 -1.7084 0.1918
C -2.8486 -0.4188 -1.6855
Si -1.2084 0.3289 -1.1933
H 2.3388 1.9086 2.1080
H -2.0930 2.2425 0.1242
H 0.1567 -0.8364 -2.9072
C -0.0012 0.2025 -2.6160
H -1.9293 2.6517 -1.5884
C 0.7081 0.0496 0.9043
O -0.7239 1.2278 2.4155
C -1.4577 2.1288 -0.7541
C 0.3259 1.2066 1.8106
H 1.3665 2.8856 1.0222
H -2.7450 -1.4607 -1.9904
H 1.0592 -3.6795 -0.3237
H 0.9708 0.6252 -2.3562
H -1.3145 -0.6355 1.0424
H 2.3703 -0.4346 2.2244
C 1.5368 -0.9434 1.7368

Structure: CC(=O)[C@H]1CCC=C[C@@H]1[Si](C)(C)C

30
C11H8ClFN4O4S
H -1.1844 2.9124 1.5405
F 2.6963 -2.8453 2.2444
H -0.2318 3.3439 -2.5091
O -0.5521 2.2065 1.3783
H -1.3755 0.2829 -0.3631
H 1.3020 3.7031 -3.3591
O 1.2257 0.9513 -2.6897
H 3.2863 1.1079 0.7175
C -0.0969 -2.8776 1.3508
C 0.3707 -0.6290 0.5800
H -3.3970 -3.5637 0.5249
H -4.8240 -2.8464 -0.1917
S 1.6018 2.0330 -1.8325
C -3.1894 -1.6439 -0.1289
H 1.0417 4.3159 -1.6977
N -0.0158 2.5513 0.1479
O -3.6600 -0.6456 -0.6426
O 2.9868 2.2935 -1.5762
N 3.0217 -0.8037 1.4693
C -0.9648 -0.5841 0.1305
C 0.8380 -1.8067 1.2120
N -3.8621 -2.7910 0.0838
C 0.8458 1.6996 -0.2510
C -1.7564 -1.6773 0.3311
C 2.5663 0.3138 0.8523
C 0.8338 3.5120 -2.3954
C 1.2755 0.4557 0.4144
N -1.3275 -2.8157 0.9341
C 2.1998 -1.7843 1.6314
Cl 0.3453 -4.3686 2.0940

Structure: CS(=O)(=O)/C(=N/O)c1cnc(F)c2c(Cl)nc(C(N)=O)cc12

21
C7H12O2
C -1.7595 -0.3833 -1.1435
H -0.8339 -2.7714 0.6193
C -0.0809 0.4065 0.7273
H -1.0213 0.0276 -1.8295
H 0.3366 0.0848 1.6884
H -2.7754 -2.3061 -0.8952
C -0.7472 -1.9917 -0.1346
H 3.8244 2.7912 0.6063
H -0.4969 1.4125 0.8553
H 2.7419 1.2528 -0.7386
C 2.1374 2.0455 1.1242
H -1.9344 -0.5765 1.0176
H -1.5825 -2.3773 -2.2052
H -2.6889 0.1758 -1.2286
H 0.2559 -2.0011 -0.5570
O 3.2187 2.8620 1.3476
C -1.8179 -1.9235 -1.2459
H 1.4234 2.1028 1.9277
C 1.9933 1.2760 0.0425
C -1.1448 -0.5529 0.2639
O 0.9520 0.4465 -0.2421

Structure: O/C=C/OCC1CCC1

21
C7H12O2
O 0.2502 -3.3869 1.7428
O -0.3849 -1.4583 -0.0981
H -1.1170 3.3012 0.6621
H 0.9280 1.0977 1.2737
H 0.2209 -2.8403 -1.5727
H -0.0738 -2.4854 1.8497
C -0.0424 2.2417 -0.9211
C 0.3925 -3.5940 0.4065
H 0.6327 3.5399 0.8095
C -0.1425 2.8447 0.4980
C -0.0964 1.4064 1.0600
H 0.7321 -4.5824 0.1473
C 0.1155 -2.6685 -0.5107
H -0.6275 2.6939 -1.7185
C -0.5321 0.9000 -0.3324
H -1.6190 0.8284 -0.3888
C 0.0889 -0.3574 -0.8665
H 1.1805 -0.3035 -0.7924
H 0.9979 2.1652 -1.2407
H -0.7277 1.1653 1.9114
H -0.1760 -0.5076 -1.9193

Structure: O/C=C\OCC1CCC1

23
C8H11NO2S
H -0.3219 -1.9389 2.6703
H 0.1858 0.1999 1.2547
H 2.9253 1.7091 -1.4396
H 0.2230 -3.5369 2.0891
H -0.8291 1.9489 0.3800
C -3.4739 3.1044 -1.1456
C 0.6996 -0.2367 0.3933
O 2.3341 -1.5747 1.9602
H 2.5882 0.8117 0.8058
C -1.2220 0.3889 -1.0005
C -1.4636 1.5759 -0.4123
C 2.0639 1.1002 -1.2116
O 1.6083 -2.6235 -0.1785
H 1.3556 0.9147 -2.0069
H 0.0639 -1.1655 -1.3381
H -4.2848 3.7232 -1.4374
N -0.2592 -0.5254 -0.6301
C -0.0821 -2.5354 1.7950
S 1.3185 -1.8323 0.9836
H -0.9111 -2.5760 1.0952
H -1.8441 0.0601 -1.8216
C -2.5540 2.3925 -0.8175
C 1.8796 0.6157 0.0124

Structure: C#C/C=C/N[C@H](C=C)S(C)(=O)=O